Electron affinities of radicals (calculated, isolated molecules, 298.15 K, ±0.6 kcal/mol)

radical,anion,electron affinity (kcal/mol)
[CH2]C(=O)OCC(=O)OC=C,C=COC(=O)COC([CH2-])=O,47.3
COc1cccc([N]CF)c1,COc1cccc([N-]CF)c1,48.8
CCSCC[O],CCSCC[O-],48.8
C=COC(=O)[CH]OC(C)=O,C=COC(=O)[CH-]OC(C)=O,49.0
O=C(O)c1cnc2c3c(ccc2n1)CC[N]3,O=C(O)c1cnc2c3c(ccc2n1)CC[N-]3,53.2
[CH2]S(=O)(=O)c1ccc2nc(SC)[nH]c2c1,[CH2-]S(=O)(=O)c1ccc2nc(SC)[nH]c2c1,54.1
CN(C)C1=Cc2cccc(Br)c2[N]1,CN(C)c1cc2cccc(Br)c2[n-]1,55.4
ClCC1=CC=C(Oc2ccccc2)[N]1,ClCc1ccc(Oc2ccccc2)[n-]1,58.4
[CH2]S(=O)(=O)c1cccc(C(=O)O)c1,[CH2-]S(=O)(=O)c1cccc(C(=O)O)c1,59.6
[O]CC=CC(=O)[N+](=O)[O-],O=C(C=CC[O-])[N+](=O)[O-],68.3
[NH]S(=O)(=O)c1cn[nH]n1,[NH-]S(=O)(=O)c1cn[nH]n1,82.8
CSC1=Nc2ccc(S(C)(=O)=O)cc2[N]1,CSc1nc2ccc(S(C)(=O)=O)cc2[n-]1,83.7
[O]C(=O)c1cnc2c3c(ccc2n1)CCN3,O=C([O-])c1cnc2c3c(ccc2n1)CCN3,87.7
CS(=O)(=O)c1cccc(C([O])=O)c1,CS(=O)(=O)c1cccc(C(=O)[O-])c1,93.5
NS(=O)(=O)C1=N[N]N=C1,NS(=O)(=O)c1cn[n-]n1,101.6